Proton affinities, calculated (gas phase, 298.15 K, from a machine-learned potential, ±3 kJ/mol)

CC(=O)Nc1cccc2ccc(N)cc12:

| ion formed | atom | proton affinity (kJ/mol) |
| --- | --- | --- |
| CC(=[OH+])Nc1cccc2ccc(N)cc12 | O | 928 |
| CC(=O)Nc1cccc2ccc([NH3+])cc12 | N | 902 |

CC(=O)Nc1cccc2ccc(O)cc12:

| ion formed | atom | proton affinity (kJ/mol) |
| --- | --- | --- |
| CC(=[OH+])Nc1cccc2ccc(O)cc12 | O | 918 |
| CC(=O)Nc1cccc2ccc([OH2+])cc12 | O | 768 |